Bonds broken and formed, computed (gas phase, 298.15 K, bond dissociation enthalpies in kJ/mol, ±2 kJ/mol):

NC(=O)C(N)C(=O)OC[N+](=O)[O-] + ClCl -> NC(Cl)C(=O)OC[N+](=O)[O-] + NC(=O)Cl: ΔH -98 kJ/mol
  broken: C-C in NC(=O)C(N)C(=O)OC[N+](=O)[O-] 280, Cl-Cl in ClCl 242
  formed: C-Cl in NC(Cl)C(=O)OC[N+](=O)[O-] 267, C-Cl in NC(=O)Cl 353

COC(=O)c1cc(C(C)=O)nc(C)n1 + F -> CC(=O)F + COC(=O)c1ccnc(C)n1: ΔH -2 kJ/mol
  broken: C-C in COC(=O)c1cc(C(C)=O)nc(C)n1 384, F-H in F 570
  formed: C-F in CC(=O)F 509, C-H in COC(=O)c1ccnc(C)n1 447